# Conformers of CC(=O)Nc1cccnc1N (calculated, isolated molecules, atoms numbered as in the SMILES, hydrogens last, ±0.4 kJ/mol)

conformer	shape	relative energy (kJ/mol)
1	C1-C2-N4-C5 -175°; C2-N4-C5-C6 131°; N9-C10-N11-H19 -140°; hydrogen bond N11-H···O3 1.95 Å	0.00
2	C1-C2-N4-C5 178°; C2-N4-C5-C6 -18°; N9-C10-N11-H19 7°	3.41
3	C1-C2-N4-C5 -6°; C2-N4-C5-C6 -99°; N9-C10-N11-H19 -19°	7.74
4	C1-C2-N4-C5 -1°; C2-N4-C5-C6 -64°; N9-C10-N11-H19 17°	9.75